**Geometry, computed (gas phase, Å, at the energy minimum)**

CSc1ncccc1C1CC1, C9H11NS:

22
CSc1ncccc1C1CC1 C9H11NS
C -2.8013 1.6769 1.1589
S -1.0909 1.7253 0.6111
C -0.8749 0.0547 0.0990
N -1.8783 -0.7973 0.2730
C -1.6923 -2.0654 -0.1167
C -0.5181 -2.5234 -0.6848
C 0.5227 -1.6145 -0.8660
C 0.3661 -0.2959 -0.4746
C 1.4200 0.7326 -0.6600
C 2.8744 0.3766 -0.5537
C 2.2274 1.1990 0.5243
H -3.0314 2.6863 1.4920
H -3.4557 1.3939 0.3406
H -2.9206 0.9740 1.9769
H -2.5303 -2.7318 0.0403
H -0.4196 -3.5564 -0.9834
H 1.4538 -1.9273 -1.3193
H 1.1679 1.5072 -1.3741
H 3.5616 0.8654 -1.2267
H 3.1242 -0.6456 -0.3112
H 2.4649 2.2495 0.5850
H 2.0303 0.7160 1.4696

Rotational constants (GHz): 1.222, 0.969, 0.562

CSc1ncccc1O, C6H7NOS:

16
CSc1ncccc1O C6H7NOS
C -0.4825 1.5452 2.3995
S -1.0677 1.6934 0.7059
C -0.1737 0.3735 -0.0530
N 0.9272 -0.0901 0.5221
C 1.5969 -1.0679 -0.0985
C 1.1953 -1.6071 -1.3102
C 0.0287 -1.1350 -1.9010
C -0.6781 -0.1330 -1.2616
O -1.8268 0.3255 -1.8195
H -1.0264 2.2938 2.9696
H -0.6935 0.5523 2.7846
H 0.5837 1.7382 2.4395
H 2.4884 -1.4217 0.4006
H 1.7742 -2.3894 -1.7778
H -0.3453 -1.5343 -2.8326
H -2.3002 0.8565 -1.1676

Rotational constants (GHz): 2.389, 1.222, 0.822

C[Si](C)(C)c1cccnc1 (3-trimethylsilylpyridine), C8H13NSi:

23
C[Si](C)(C)c1cccnc1 C8H13NSi
C 1.3827 1.7398 -1.2307
Si 0.6391 0.0578 -0.9194
C -0.4563 -0.4366 -2.3485
C 1.9914 -1.2108 -0.6995
C -0.4000 0.1026 0.6411
C -1.0687 -1.0373 1.1017
C -1.8324 -0.9720 2.2568
C -1.9077 0.2408 2.9330
N -1.2836 1.3484 2.5300
C -0.5563 1.2596 1.4108
H 0.6157 2.5023 -1.3699
H 2.0271 2.0541 -0.4090
H 1.9913 1.7129 -2.1361
H 0.1123 -0.4902 -3.2782
H -0.9073 -1.4155 -2.1790
H -1.2652 0.2810 -2.4887
H 2.6131 -1.2769 -1.5938
H 2.6362 -0.9520 0.1409
H 1.5781 -2.2023 -0.5085
H -0.9929 -1.9744 0.5624
H -2.3587 -1.8374 2.6325
H -2.4930 0.3278 3.8395
H -0.0648 2.1783 1.1126

Rotational constants (GHz): 2.073, 0.735, 0.654

C[Si](C)(C)c1ncccc1-c1ccccc1, C14H17NSi:

33
C[Si](C)(C)c1ncccc1-c1ccccc1 C14H17NSi
C -0.6131 -0.2172 -3.4191
Si -0.8225 0.1229 -1.5997
C -2.6296 -0.0416 -1.1477
C -0.2130 1.8542 -1.2425
C 0.1984 -1.1955 -0.6835
N 0.3508 -2.3244 -1.4121
C 1.1101 -3.3077 -0.9306
C 1.7847 -3.2300 0.2814
C 1.6248 -2.0860 1.0460
C 0.8059 -1.0593 0.5785
C 0.5866 0.1415 1.4191
C -0.6791 0.4144 1.9389
C -0.8972 1.5518 2.7080
C 0.1509 2.4278 2.9690
C 1.4201 2.1532 2.4703
C 1.6377 1.0139 1.7047
H 0.4368 -0.1613 -3.7090
H -0.9718 -1.2131 -3.6725
H -1.1674 0.5171 -4.0065
H -2.9621 -1.0730 -1.2727
H -3.2387 0.5870 -1.7998
H -2.8252 0.2582 -0.1186
H -0.4220 2.1814 -0.2248
H 0.8630 1.9311 -1.4070
H -0.7020 2.5492 -1.9286
H 1.1890 -4.1939 -1.5477
H 2.4054 -4.0478 0.6177
H 2.1115 -1.9866 2.0075
H -1.4908 -0.2722 1.7404
H -1.8831 1.7533 3.1028
H -0.0186 3.3160 3.5608
H 2.2389 2.8292 2.6727
H 2.6215 0.8073 1.3045

Rotational constants (GHz): 0.646, 0.429, 0.306

C[Si](C)(C)c1ncccc1C#N, C9H12N2Si:

24
C[Si](C)(C)c1ncccc1C#N C9H12N2Si
C 0.4075 -2.6237 0.2285
Si -0.1245 -0.9472 0.8267
C -1.9405 -0.9360 1.2521
C 0.8991 -0.4065 2.2892
C 0.1689 0.2739 -0.6070
N 0.6723 -0.2628 -1.7353
C 0.9036 0.5311 -2.7829
C 0.6576 1.8991 -2.7893
C 0.1416 2.4766 -1.6428
C -0.1046 1.6541 -0.5444
C -0.6416 2.2312 0.6545
N -1.0747 2.6914 1.6256
H -0.1741 -2.9316 -0.6397
H 1.4572 -2.6211 -0.0629
H 0.2694 -3.3650 1.0174
H -2.5490 -1.1911 0.3838
H -2.2598 0.0391 1.6200
H -2.1469 -1.6710 2.0322
H 0.7999 -1.1299 3.1006
H 1.9559 -0.3444 2.0263
H 0.5817 0.5651 2.6671
H 1.3064 0.0451 -3.6622
H 0.8648 2.4890 -3.6694
H -0.0699 3.5348 -1.5883

Rotational constants (GHz): 1.106, 0.739, 0.515

C[Si](C)(C)c1ncccc1CC#N, C10H14N2Si:

27
C[Si](C)(C)c1ncccc1CC#N C10H14N2Si
C -2.3098 0.9433 -0.1880
Si -0.4676 1.2815 -0.1947
C 0.0188 2.1787 1.3632
C -0.0669 2.2894 -1.7079
C 0.5992 -0.2935 -0.2970
N 1.8218 0.0115 -0.7852
C 2.7353 -0.9510 -0.9084
C 2.4992 -2.2745 -0.5645
C 1.2540 -2.6002 -0.0515
C 0.2908 -1.6074 0.0919
C -1.0525 -1.9757 0.6838
C -1.2355 -1.4057 2.0204
N -1.3683 -0.9309 3.0663
H -2.6610 0.4803 0.7337
H -2.8258 1.9014 -0.2820
H -2.6197 0.3297 -1.0358
H -0.5031 3.1346 1.4347
H 1.0911 2.3765 1.3686
H -0.2275 1.5911 2.2482
H -0.3315 1.7511 -2.6190
H -0.6240 3.2278 -1.6971
H 0.9973 2.5134 -1.7486
H 3.6970 -0.6465 -1.3012
H 3.2688 -3.0219 -0.6895
H 1.0303 -3.6183 0.2409
H -1.1396 -3.0588 0.7620
H -1.8708 -1.6258 0.0566

Rotational constants (GHz): 0.835, 0.687, 0.459